Conformers of COC(=O)/C=N\OC(=O)Cc1ccc(C#N)cc1 (computed, isolated molecules, atoms numbered as in the SMILES, hydrogens last, ±0.4 kJ/mol)

conformer,shape,energy above the lowest (kJ/mol)
1,C1-O2-C3-O4 -1°; O2-C3-C5-N6 -167°; C5-N6-O7-C8 -175°; N6-O7-C8-O9 0°; O7-C8-C10-C11 -77°,0.00
2,C1-O2-C3-O4 -1°; O2-C3-C5-N6 -157°; C5-N6-O7-C8 -177°; N6-O7-C8-O9 -2°; O7-C8-C10-C11 -78°,0.17
3,C1-O2-C3-O4 0°; O2-C3-C5-N6 93°; C5-N6-O7-C8 -166°; N6-O7-C8-O9 7°; O7-C8-C10-C11 -41°,1.74
4,C1-O2-C3-O4 -2°; O2-C3-C5-N6 -136°; C5-N6-O7-C8 168°; N6-O7-C8-O9 -2°; O7-C8-C10-C11 55°,2.10